# Enthalpies of isomers of C14H18ClN3O3S, computed (gas phase, 298.15 K, ±1.3 kJ/mol)

isomer: enthalpy above the lowest of these (kJ/mol)
- O=C(O)[C@@]1(CCO)CCC[C@H](Cl)C[C@H](C#Cc2nc[nH]n2)S1: 18
- O=C(O)[C@@]1(CCO)CCC[C@@H](Cl)C[C@@H](C#Cc2nc[nH]n2)S1: 3
- O=C(O)[C@@]1(CCO)CCC[C@@H](Cl)C[C@H](C#Cc2nc[nH]n2)S1: 10
- O=C(O)[C@@]1(CCO)CCC[C@H](Cl)C[C@@H](C#Cc2nc[nH]n2)S1: 0